## Calculated reaction enthalpies from bond strengths (gas phase, 298.15 K, bond dissociation enthalpies in kcal/mol, from a machine-learned potential, ±0.5 kcal/mol)

CC1CCCC1[N+](=O)[O-] + N (ammonia) → CN (methylamine) + O=[N+]([O-])C1CCCC1 (nitrocyclopentane)
Broken: C-C in CC1CCCC1[N+](=O)[O-] 87.1, N-H in N (ammonia) 107.2
Formed: C-N in CN (methylamine) 84.2, C-H in O=[N+]([O-])C1CCCC1 (nitrocyclopentane) 96.9
ΔH = 194.3 - 181.1 = 13.2 kcal/mol